**Enthalpies of isomers of C9H20BNO3, calculated (isolated molecules, 298.15 K, machine-learned potential, ±0.03 eV)**

isomer	relative enthalpy (eV)
CCO[C@@H]1C[C@@H]([C@@H](C)B(O)O)CCN1	0.000
CC[C@@H]1CC[C@H](B(O)OCCO)CN1	0.216